# Conformers (calculated, isolated molecules, atoms numbered as in the SMILES, hydrogens last, ±0.4 kJ/mol)

## CO/C=C\C=O

| conformer | shape | relative energy (kJ/mol) |
| --- | --- | --- |
| 1 | C1-O2-C3-C4 177°; C3-C4-C5-O6 -180° | 0.0 |
| 2 | C1-O2-C3-C4 0°; C3-C4-C5-O6 -179° | 8.6 |
| 3 | C1-O2-C3-C4 -180°; C3-C4-C5-O6 -1° | 12.3 |
| 4 | C1-O2-C3-C4 -15°; C3-C4-C5-O6 -22° | 12.4 |

## Nc1ccc(O)nn1

| conformer | shape | relative energy (kJ/mol) |
| --- | --- | --- |
| 1 | H9-N1-C2-C3 37°; C4-C5-O6-H13 -180° | 0.0 |
| 2 | H9-N1-C2-C3 -168°; C4-C5-O6-H13 -1° | 25.8 |

## C[Si](C)(C)[C@@](O)(c1ccccc1)[C@@H]1C[C@@H](S)N1

| conformer | shape | relative energy (kJ/mol) |
| --- | --- | --- |
| 1 | C1-Si2-C5-O6 61°; Si2-C5-O6-H27 -89°; Si2-C5-C7-C8 -104°; Si2-C5-C13-C14 178°; C14-C15-S16-H37 177°; hydrogen bond O6-H···N17 2.06 Å | 0.0 |
| 2 | C1-Si2-C5-O6 58°; Si2-C5-O6-H27 -88°; Si2-C5-C7-C8 -102°; Si2-C5-C13-C14 178°; C14-C15-S16-H37 37°; hydrogen bond O6-H···N17 2.07 Å | 1.3 |
| 3 | C1-Si2-C5-O6 -58°; Si2-C5-O6-H27 -89°; Si2-C5-C7-C8 76°; Si2-C5-C13-C14 178°; C14-C15-S16-H37 -82°; hydrogen bond O6-H···N17 2.06 Å | 6.2 |

## C[Si](C)(C)[C@@](O)(c1ccccc1)[C@H]1C[C@@H](S)N1

| conformer | shape | relative energy (kJ/mol) |
| --- | --- | --- |
| 1 | C1-Si2-C5-O6 -68°; Si2-C5-O6-H27 -165°; Si2-C5-C7-C8 76°; Si2-C5-C13-C14 63°; C14-C15-S16-H37 50°; hydrogen bond O6-H···N17 2.16 Å | 0.0 |
| 2 | C1-Si2-C5-O6 172°; Si2-C5-O6-H27 -164°; Si2-C5-C7-C8 76°; Si2-C5-C13-C14 65°; C14-C15-S16-H37 -97°; hydrogen bond O6-H···N17 2.20 Å | 6.3 |
| 3 | C1-Si2-C5-O6 -170°; Si2-C5-O6-H27 -70°; Si2-C5-C7-C8 80°; Si2-C5-C13-C14 -31°; C14-C15-S16-H37 -94° | 25.7 |
| 4 | C1-Si2-C5-O6 164°; Si2-C5-O6-H27 58°; Si2-C5-C7-C8 51°; Si2-C5-C13-C14 -70°; C14-C15-S16-H37 54° | 26.5 |